Calculated deprotonation enthalpies (gas phase, 298.15 K, ±1.9 kJ/mol):

C#CCCC#CBr:

ion formed: atom; deprotonation enthalpy (kJ/mol)
[C-]#CCCC#CBr: C; 1571.0

CN(C)C(=O)CB(O)O:

CN(C)C(=O)[CH-]B(O)O: C; 1484.4
CN(C)C(=O)CB([O-])O: O; 1494.0

Sc1ccnc(Cl)n1:

[S-]c1ccnc(Cl)n1: S; 1358.3

COC(CC#N)OC:

COC([CH-]C#N)OC: C; 1523.8

NC(F)CB(O)O:

NC(F)CB([O-])O: O; 1475.1